**Conformers, calculated (isolated molecules, atoms numbered as in the SMILES, hydrogens last, machine-learned potential, ±0.1 kcal/mol)**

CC(=O)NCC(=O)OC(=O)COC(F)(F)F

| conformer | shape | relative energy (kcal/mol) |
| --- | --- | --- |
| 1 | C1-C2-N4-C5 -168°; C2-N4-C5-C6 73°; N4-C5-C6-O7 3°; C5-C6-O8-C9 163°; C6-O8-C9-O10 134° | 0.00 |
| 2 | C1-C2-N4-C5 -175°; C2-N4-C5-C6 54°; N4-C5-C6-O7 37°; C5-C6-O8-C9 162°; C6-O8-C9-O10 150° | 0.35 |
| 3 | C1-C2-N4-C5 -172°; C2-N4-C5-C6 66°; N4-C5-C6-O7 26°; C5-C6-O8-C9 -32°; C6-O8-C9-O10 -12° | 1.00 |
| 4 | C1-C2-N4-C5 177°; C2-N4-C5-C6 -166°; N4-C5-C6-O7 -3°; C5-C6-O8-C9 151°; C6-O8-C9-O10 -28° | 1.12 |
| 5 | C1-C2-N4-C5 180°; C2-N4-C5-C6 172°; N4-C5-C6-O7 7°; C5-C6-O8-C9 -16°; C6-O8-C9-O10 -7° | 1.81 |

O[C@@H]([C@@H]1CCCCSCC1)n1cccc1

| conformer | shape | relative energy (kcal/mol) |
| --- | --- | --- |
| 1 | H16-O1-C2-C3 -175°; O1-C2-C3-C4 -57°; O1-C2-N11-C12 -58° | 0.00 |
| 2 | H16-O1-C2-C3 179°; O1-C2-C3-C4 -175°; O1-C2-N11-C12 139° | 0.62 |
| 3 | H16-O1-C2-C3 -176°; O1-C2-C3-C4 -58°; O1-C2-N11-C12 129° | 0.66 |
| 4 | H16-O1-C2-C3 178°; O1-C2-C3-C4 -164°; O1-C2-N11-C12 154° | 0.74 |
| 5 | H16-O1-C2-C3 -176°; O1-C2-C3-C4 -62°; O1-C2-N11-C12 -60° | 1.53 |

O[C@@H]([C@H]1CCCCSCC1)n1cccc1

| conformer | shape | relative energy (kcal/mol) |
| --- | --- | --- |
| 1 | H16-O1-C2-C3 178°; O1-C2-C3-C4 54°; O1-C2-N11-C12 140° | 0.00 |
| 2 | H16-O1-C2-C3 -175°; O1-C2-C3-C4 173°; O1-C2-N11-C12 -59° | 0.18 |
| 3 | H16-O1-C2-C3 -175°; O1-C2-C3-C4 174°; O1-C2-N11-C12 -59° | 0.20 |
| 4 | H16-O1-C2-C3 -177°; O1-C2-C3-C4 172°; O1-C2-N11-C12 131° | 1.43 |
| 5 | H16-O1-C2-C3 175°; O1-C2-C3-C4 -69°; O1-C2-N11-C12 157° | 1.72 |

N[C@@H](C(F)F)[C@@H]1CC[C@@H]2[C@H]1OC[C@@H]2C(F)F

| conformer | shape | relative energy (kcal/mol) |
| --- | --- | --- |
| 1 | H17-N1-C2-C3 75°; N1-C2-C3-F4 -174°; N1-C2-C6-C7 -173°; C12-C13-C14-F15 62° | 0.00 |
| 2 | H17-N1-C2-C3 68°; N1-C2-C3-F4 -61°; N1-C2-C6-C7 68°; C12-C13-C14-F15 -178° | 1.27 |
| 3 | H17-N1-C2-C3 64°; N1-C2-C3-F4 -171°; N1-C2-C6-C7 64°; C12-C13-C14-F15 -178° | 1.63 |
| 4 | H17-N1-C2-C3 -73°; N1-C2-C3-F4 -55°; N1-C2-C6-C7 173°; C12-C13-C14-F15 -50° | 1.83 |
| 5 | H17-N1-C2-C3 -52°; N1-C2-C3-F4 -171°; N1-C2-C6-C7 65°; C12-C13-C14-F15 -169° | 2.09 |

CC(=O)C[C@@H](C)c1ccccc1

| conformer | shape | relative energy (kcal/mol) |
| --- | --- | --- |
| 1 | C1-C2-C4-C5 111°; C2-C4-C5-C6 174°; C4-C5-C7-C8 -73° | 0.00 |
| 2 | C1-C2-C4-C5 -171°; C2-C4-C5-C6 70°; C4-C5-C7-C8 116° | 0.43 |
| 3 | C1-C2-C4-C5 -49°; C2-C4-C5-C6 -175°; C4-C5-C7-C8 139° | 0.87 |
| 4 | C1-C2-C4-C5 -104°; C2-C4-C5-C6 -72°; C4-C5-C7-C8 83° | 1.02 |
| 5 | C1-C2-C4-C5 79°; C2-C4-C5-C6 62°; C4-C5-C7-C8 118° | 1.46 |

O/N=C/N1CNCC[C@@H]1[C@H](O)c1ccc2conc2n1

| conformer | shape | relative energy (kcal/mol) |
| --- | --- | --- |
| 1 | H21-O1-N2-C3 -176°; N2-C3-N4-C5 -142°; C8-C9-C10-O11 60°; C9-C10-O11-H32 -108°; C9-C10-C12-C13 -77°; hydrogen bond O11-H···N20 1.99 Å | 0.00 |
| 2 | H21-O1-N2-C3 173°; N2-C3-N4-C5 159°; C8-C9-C10-O11 -163°; C9-C10-O11-H32 77°; C9-C10-C12-C13 177°; hydrogen bond O11-H···N2 2.03 Å | 0.30 |
| 3 | H21-O1-N2-C3 -178°; N2-C3-N4-C5 -2°; C8-C9-C10-O11 -56°; C9-C10-O11-H32 -4°; C9-C10-C12-C13 112°; hydrogen bond O11-H···N6 1.81 Å | 0.35 |
| 4 | H21-O1-N2-C3 -180°; N2-C3-N4-C5 1°; C8-C9-C10-O11 -176°; C9-C10-O11-H32 64°; C9-C10-C12-C13 88° | 0.40 |
| 5 | H21-O1-N2-C3 176°; N2-C3-N4-C5 8°; C8-C9-C10-O11 69°; C9-C10-O11-H32 -117°; C9-C10-C12-C13 -69°; hydrogen bond O11-H···N20 1.94 Å | 0.69 |